Bond dissociation enthalpy by substituent, calculated (isolated molecules, 298.15 K, from a machine-learned potential, ±0.5 kcal/mol)

| substituent | molecule | product | bond dissociation enthalpy (kcal/mol) |
| --- | --- | --- | --- |
| H | CC(=O)ONC(N)=O | CC(=O)O[NH] + N[C]=O | 79.1 |
| cyclopropyl | CC(=O)ONC(=O)NC1CC1 | CC(=O)O[NH] + O=[C]NC1CC1 | 79.3 |
| aminomethyl | CC(=O)ONC(=O)NCN | CC(=O)O[NH] + NCN[C]=O | 79.3 |
| benzyl | CC(=O)ONC(=O)NCc1ccccc1 | CC(=O)O[NH] + O=[C]NCc1ccccc1 | 80.0 |
| cyanomethyl | CC(=O)ONC(=O)NCC#N | CC(=O)O[NH] + N#CCN[C]=O | 80.5 |
| nitro | CC(=O)ONC(=O)N[N+](=O)[O-] | CC(=O)O[NH] + O=[C]N[N+](=O)[O-] | 81.0 |
| methoxycarbonyl | COC(=O)NC(=O)NOC(C)=O | COC(=O)N[C]=O + CC(=O)O[NH] | 83.3 |